Conformers (calculated, isolated molecules, atoms numbered as in the SMILES, hydrogens last, ±0.4 kJ/mol)

CS[C@]12C[C@H](C#N)C[C@@H](Cl)N[C@@H]1CCOCO2

conformer	shape	energy above the lowest (kJ/mol)
1	C1-S2-C3-C4 -55°	0.00
2	C1-S2-C3-C4 69°	12.30
3	C1-S2-C3-C4 -72°	14.06
4	C1-S2-C3-C4 -105°	19.52

CS[C@]12C[C@H](C)[C@H](N(C)C)CCC[C@@H]1CCN2

conformer	shape	energy above the lowest (kJ/mol)
1	C1-S2-C3-C4 -58°; C5-C7-N8-C9 55°	0.00
2	C1-S2-C3-C4 -61°; C5-C7-N8-C9 179°	5.10
3	C1-S2-C3-C4 -61°; C5-C7-N8-C9 -95°	6.02
4	C1-S2-C3-C4 -144°; C5-C7-N8-C9 54°	8.95
5	C1-S2-C3-C4 -65°; C5-C7-N8-C9 167°	9.49

CS[C@]12C[C@H](C)[C@@H](N(C)C)CCC[C@H]1CCN2

conformer	shape	energy above the lowest (kJ/mol)
1	C1-S2-C3-C4 -66°; C5-C7-N8-C9 -166°	0.00
2	C1-S2-C3-C4 -77°; C5-C7-N8-C9 -161°	5.23
3	C1-S2-C3-C4 -67°; C5-C7-N8-C9 52°	10.09
4	C1-S2-C3-C4 -63°; C5-C7-N8-C9 -102°	16.00
5	C1-S2-C3-C4 -76°; C5-C7-N8-C9 76°	17.72

CS[C@]12C[C@H](C)[C@@H](N(C)C)CCC[C@@H]1CCN2

conformer	shape	energy above the lowest (kJ/mol)
1	C1-S2-C3-C4 -62°; C5-C7-N8-C9 -160°	0.00
2	C1-S2-C3-C4 -70°; C5-C7-N8-C9 -169°	3.73
3	C1-S2-C3-C4 -62°; C5-C7-N8-C9 49°	11.93
4	C1-S2-C3-C4 55°; C5-C7-N8-C9 -159°	15.54

CS[C@]12C[C@H](/C=N/c3nccc(Cl)c3F)S[C@H]1S[C@@H]2N(C)C

conformer	shape	energy above the lowest (kJ/mol)
1	C1-S2-C3-C4 -57°; C4-C5-C6-N7 55°; C6-N7-C8-N9 -32°; S18-C19-N20-C21 -45°	0.00
2	C1-S2-C3-C4 -55°; C4-C5-C6-N7 58°; C6-N7-C8-N9 28°; S18-C19-N20-C21 -46°	2.21
3	C1-S2-C3-C4 64°; C4-C5-C6-N7 -1°; C6-N7-C8-N9 -34°; S18-C19-N20-C21 -39°	6.64
4	C1-S2-C3-C4 173°; C4-C5-C6-N7 124°; C6-N7-C8-N9 32°; S18-C19-N20-C21 56°	9.78
5	C1-S2-C3-C4 57°; C4-C5-C6-N7 120°; C6-N7-C8-N9 28°; S18-C19-N20-C21 173°	14.79

CS[C@]12C[C@H](/C=N\c3nccc(Cl)c3F)S[C@H]1S[C@H]2N(C)C

conformer	shape	energy above the lowest (kJ/mol)
1	C1-S2-C3-C4 -180°; C4-C5-C6-N7 109°; C6-N7-C8-N9 100°; S18-C19-N20-C21 -173°	0.00
2	C1-S2-C3-C4 62°; C4-C5-C6-N7 84°; C6-N7-C8-N9 -100°; S18-C19-N20-C21 -173°	4.39
3	C1-S2-C3-C4 63°; C4-C5-C6-N7 128°; C6-N7-C8-N9 64°; S18-C19-N20-C21 -54°	7.57
4	C1-S2-C3-C4 -179°; C4-C5-C6-N7 136°; C6-N7-C8-N9 -77°; S18-C19-N20-C21 -175°	7.69
5	C1-S2-C3-C4 -179°; C4-C5-C6-N7 139°; C6-N7-C8-N9 -81°; S18-C19-N20-C21 -175°	7.90